Computed electron affinities of radicals (gas phase, 298.15 K, from a machine-learned potential, ±2 kJ/mol):

| radical | anion | electron affinity (kJ/mol) |
| --- | --- | --- |
| CC(=O)NCNCC[NH] | CC(=O)NCNCC[NH-] | 114.1 |
| CC(=O)[CH]NCS | CC(=O)[CH-]NCS | 130.8 |
| CC(=O)[CH]NCOC(C)=O | CC(=O)[CH-]NCOC(C)=O | 137.1 |
| CC(=O)NC[N]CC(C)C | CC(=O)NC[N-]CC(C)C | 137.3 |
| CC(=O)NC[N]CCN | CC(=O)NC[N-]CCN | 146.1 |
| CC(=O)NC[N]Cc1ccccc1 | CC(=O)NC[N-]Cc1ccccc1 | 155.3 |
| [CH2]C(=O)NCNCc1ccccc1 | [CH2-]C(=O)NCNCc1ccccc1 | 165.1 |
| [CH2]C(=O)NCNCC(C)C | [CH2-]C(=O)NCNCC(C)C | 169.2 |
| CC(=O)NC[N]CCO | CC(=O)NC[N-]CCO | 171.8 |
| [CH2]C(=O)NCNCOC(C)=O | [CH2-]C(=O)NCNCOC(C)=O | 172.5 |
| [CH2]C(=O)NCNCCN | [CH2-]C(=O)NCNCCN | 174.2 |
| CC(=O)NC[N]CC=O | CC(=O)NC[N-]CC=O | 175.5 |
| [CH2]C(=O)NCNCC=O | [CH2-]C(=O)NCNCC=O | 175.8 |
| [CH2]C(=O)NCNC[N+](=O)[O-] | [CH2-]C(=O)NCNC[N+](=O)[O-] | 181.5 |
| CC(=O)NC[N]CO | CC(=O)NC[N-]CO | 184.4 |
| CC(=O)NC[N]CC(F)(F)F | CC(=O)NC[N-]CC(F)(F)F | 186.0 |
| [CH2]C(=O)NCNCCl | [CH2-]C(=O)NCNCCl | 189.6 |
| [CH2]C(=O)NCNCC(F)(F)F | [CH2-]C(=O)NCNCC(F)(F)F | 192.0 |
| [CH2]C(=O)NCNCCO | [CH2-]C(=O)NCNCCO | 196.1 |
| [CH2]C(=O)NCNCO | [CH2-]C(=O)NCNCO | 197.3 |
| [CH2]C(=O)OCNCC(C)=O | [CH2-]C(=O)OCNCC(C)=O | 202.5 |
| [CH2]C(=O)CNCS | [CH2-]C(=O)CNCS | 204.6 |
| [CH2]C(=O)CNCOC(C)=O | [CH2-]C(=O)CNCOC(C)=O | 209.9 |
| CC(=O)CNC[S] | CC(=O)CNC[S-] | 222.5 |
| [CH2]C(=O)OCNCNC(C)=O | [CH2-]C(=O)OCNCNC(C)=O | 241.7 |
| CC(=O)[N]CNCc1ccccc1 | CC(=O)[N-]CNCc1ccccc1 | 268.1 |
| CC(=O)[N]CNCC(C)C | CC(=O)[N-]CNCC(C)C | 273.6 |
| CC(=O)NCNC[O] | CC(=O)NCNC[O-] | 274.0 |
| CC(=O)[N]CNCCN | CC(=O)[N-]CNCCN | 280.0 |
| CC(=O)[N]CNCOC(C)=O | CC(=O)[N-]CNCOC(C)=O | 283.1 |
| CC(=O)[N]CNCC=O | CC(=O)[N-]CNCC=O | 286.0 |
| CC(=O)[N]CNC[N+](=O)[O-] | CC(=O)[N-]CNC[N+](=O)[O-] | 303.8 |
| CC(=O)[N]CNCCO | CC(=O)[N-]CNCCO | 304.3 |
| CC(=O)[N]CNCO | CC(=O)[N-]CNCO | 305.5 |
| CC(=O)[N]CNCC(F)(F)F | CC(=O)[N-]CNCC(F)(F)F | 305.7 |